Computed geometry (isolated molecules, Å, at the energy minimum):

31
C7H9BClN7O6
N -2.796 1.994 -1.877
C 1.679 -0.950 -0.364
N -1.750 -2.301 0.895
C -1.528 1.633 -2.200
N -2.194 3.181 -3.544
N -0.998 0.544 -0.362
C 1.157 -0.076 0.791
C -1.142 2.387 -3.281
O 1.485 -1.928 2.416
N -3.192 2.930 -2.697
H -1.378 -2.773 0.089
O 0.024 3.235 -5.014
H -2.312 -2.811 1.551
C -1.157 -1.166 1.312
H 2.030 -0.376 -1.220
C 1.593 -2.478 3.728
Cl 1.526 1.657 0.620
O 1.005 1.795 -3.699
O 0.352 -1.479 -0.608
C -0.236 -0.538 0.267
O 1.757 0.236 3.307
H 1.687 -3.554 3.620
H -2.272 3.876 -4.269
H 2.465 -2.080 4.242
N 0.059 2.473 -4.052
B 1.472 -0.584 2.273
H 0.700 -2.240 4.303
N -0.793 0.602 -1.587
H 1.706 1.163 3.060
H 2.373 -1.740 -0.087
O -1.319 -0.630 2.388
SMILES: COB(O)[C@@]1(Cl)CO[C@@]1(/N=N/c1nn[nH]c1[N+](=O)[O-])C(N)=O

31
C7H9BClN7O6
O -2.792 1.317 2.694
N 0.219 -2.323 -1.364
H 0.503 1.572 -2.218
Cl 1.037 1.990 1.358
C 0.340 -0.187 -0.198
C 1.003 -1.280 -1.064
B 2.744 1.070 -0.621
N -2.465 -1.626 -0.269
N -3.679 -1.408 -0.712
H 3.946 1.785 -1.947
C 3.624 -0.290 1.198
N -3.665 0.977 1.916
N -4.208 -0.454 0.038
O 3.775 0.641 0.138
N -1.052 -0.933 1.575
H 3.751 -1.298 0.809
H -0.328 2.539 -0.946
N 0.085 -0.739 1.122
C -2.209 -0.792 0.769
H -0.767 -2.317 -1.134
H 0.582 -3.010 -2.001
H 2.650 -0.210 1.678
O -4.805 1.429 1.847
C -3.341 -0.053 0.989
O 2.155 -1.136 -1.436
C 0.155 1.597 -1.187
O 3.006 1.781 -1.754
C 1.201 1.098 -0.184
H -5.145 -0.117 -0.117
O -0.719 0.460 -0.907
H 4.399 -0.083 1.931
SMILES: COB(O)[C@@]1(Cl)CO[C@@]1(/N=N\c1nn[nH]c1[N+](=O)[O-])C(N)=O